Conformers, computed (gas phase, atoms numbered as in the SMILES, hydrogens last, ±0.4 kJ/mol)

CN(C)[C@@H]1CC[C@@H](c2ccco2)CC1:

| conformer | shape | relative energy (kJ/mol) |
| --- | --- | --- |
| 1 | C1-N2-C4-C5 -58°; C6-C7-C8-C9 -119°; N2 on C4 equatorial; C8 on C7 equatorial | 0.00 |
| 2 | C1-N2-C4-C5 54°; C6-C7-C8-C9 65°; N2 on C4 equatorial; C8 on C7 equatorial | 4.28 |
| 3 | C1-N2-C4-C5 -59°; C6-C7-C8-C9 61°; N2 on C4 equatorial; C8 on C7 equatorial | 4.36 |
| 4 | C1-N2-C4-C5 -49°; C6-C7-C8-C9 -115° | 22.55 |
| 5 | C1-N2-C4-C5 75°; C6-C7-C8-C9 -114° | 24.17 |

CN(C)C1CCCCC1:

| conformer | shape | relative energy (kJ/mol) |
| --- | --- | --- |
| 1 | C1-N2-C4-C5 72°; N2 on C4 equatorial | 0.00 |
| 2 | C1-N2-C4-C5 71° | 22.91 |
| 3 | C1-N2-C4-C5 -53° | 24.25 |

COC(=O)[C@@H]1CC[C@@H](C#N)CC1:

| conformer | shape | relative energy (kJ/mol) |
| --- | --- | --- |
| 1 | C1-O2-C3-O4 -1°; O2-C3-C5-C6 -77°; C3 on C5 equatorial; C9 on C8 equatorial | 0.00 |
| 2 | C1-O2-C3-O4 0°; O2-C3-C5-C6 61°; C3 on C5 equatorial; C9 on C8 equatorial | 3.38 |
| 3 | C1-O2-C3-O4 1°; O2-C3-C5-C6 -149° | 22.43 |
| 4 | C1-O2-C3-O4 -1°; O2-C3-C5-C6 -72° | 22.63 |

COC(=O)[C@@H]1CC[C@H](C(F)F)CC1:

| conformer | shape | relative energy (kJ/mol) |
| --- | --- | --- |
| 1 | C1-O2-C3-O4 1°; O2-C3-C5-C6 -51°; C7-C8-C9-F10 177°; C3 on C5 axial; C9 on C8 equatorial | 0.00 |
| 2 | C1-O2-C3-O4 0°; O2-C3-C5-C6 -47°; C7-C8-C9-F10 60°; C3 on C5 axial; C9 on C8 equatorial | 1.52 |
| 3 | C1-O2-C3-O4 1°; O2-C3-C5-C6 -166°; C7-C8-C9-F10 172° | 21.58 |